**Molecules heated until they break, 1.5 ps at each temperature, calculated**

SMILES,first breaks at (K),bonds broken,pieces
O=C(NP)S(=O)(=O)C(=O)N[N+](=O)[O-],2500,"2 C–S, N–N and N–P","2 CHNO, H2P, SO2 and NO2"
O=C(SBC12CC(BSC(=O)c3ccccc3)(C1)C2)c1ccccc1,3200,"B–H, 3 C–C and C–S","C12H13B2OS2, C6H5 and CO (carbon monoxide)"
NC12CC([Si](C34CC(N)(C3)C4)(C34CC(N)(C3)C4)C34CC(N)(C3)C4)(C1)C2,3200,3 C–C,C17H26N3Si and C3H6N
CSC#CNC1COC(BC(=O)OC(=O)O)COC(C)CO1,1800,B–C and C–O,C11H18BNO6S and CO
C=CP1(c2ccc(C(=O)NSSC3CCCCC3)cc2)=NP(SSC(=O)[SiH3])(C(C)(C)CSSC(=O)O)=NP(SSSBr)(C(=O)O)=N1,1800,C–S and C–Si,"C21H29BrN4O5P3S9, H3Si and CO"
ClOOC1CC12CC2OOCl,1800,2 C–C and 2 O–O,C5H6O2 and 2 ClO
COOC(=O)C12CC(C(F)(F)C34CC5(C#CNP)CC(C(=O)O)(CC(C(C)(C)C)(C5)C3)C4)(C1)C2,3200,"5 C–C, 2 C–H and O–O","C19H23F2NO2P, C4H8, CH2O, CO2 (carbon dioxide) and H"
C=CC(C)(C)c1ccc([SiH2][Si]2(NC(=O)O)O[SiH2]O[SiH2]O2)cc1,4000,"C–C, 3 C–H, C–N, C–Si, O–H, 3 O–Si and 3 Si–H","C9H11, Si2H2NO, C2H2, SiH2O, CO2 and 4 other small pieces"
O=C(O)c1ccc([SiH2]C2CC([SiH2]c3ccc(C(=O)O)cc3)CC([SiH2]c3ccc(C(=O)O)cc3)C2)cc1,4000,2 C–C and 2 Si–H,C27H28O6Si3 and H2
O=CC1COCCOC(C=O)CO1,4000,"3 C–C, 2 C–H and 3 C–O","C3H4O, CH3, 2 CH2O, 2 CO and H"
CC(C)(C)S(=O)(=O)NC#N,3200,C–S and N–S,"C4H9, CHN2 and SO2 (sulfur dioxide)"
Bc1ccc(-c2ccc3ccc4cc(OOc5ccc(/C=C/C)cc5)cc5ccc2c3c45)cc1,1000,O–O,C22H14BO and C9H9O
O=[N+]([O-])BC#CC12CC(C#CB[N+](=O)[O-])(C1)C2,3200,"B–C, B–H, 2 B–N, 2 C–C, N=O and N–O","C9H6BO, BHO, 2 NO and H"
BrSNNC12CC(NNSBr)(C1)C2,2500,"C–C, C–N, N–N and N–S","C5H7N, HNSBr, H2N2 and SBr"
NNC(=O)B1NBN(C(=O)NN)BN1,4000,"B–C, B–N, 2 C–N, N–H and N–N","CH6B3N5O, 2 H2N and CO"
ONC1CC(NO)C1NO,2500,C–C and 2 N–O,C4H9N3O and 2 HO
COPN=NC1CCCC(N=NPOC)C1,2500,"C–C, C–N and N–P","C7H14N2OP, CH4OP and N2 (nitrogen)"
COC(=O)OC(=O)C12CC(C(=O)OC(=O)OC)(C1)C2,3200,3 C–C,C8H9O4 and C3H3O4
ClC#Cc1csc(C#CCl)c1C#CCl,none up to 4000,none,C10HCl3S
O=C(/C=C/C#CS)c1ccc2c(C(=O)/C=C/C#CS)cc(C(=O)/C=C/C#CS)cc2c1,none up to 4000,none,C25H14O3S3

* * *

SMILES,first breaks at (K),bonds broken,pieces
BBNC(=O)BC1CCCC(C=C)C1,2500,"B–C, 2 B–H and C–N",C8H18B3N and CO
O=S(=O)(SPc1ccc(C2CC2)cc1)SPc1ccc(C2CC2)cc1,2500,2 S–S,2 C9H10PS and SO2
c1ccc(-c2sc(-c3ccccc3)c(-c3ccccc3)c2-c2ccccc2)cc1,4000,C–H,C28H19S and H
COC12CC(S(=O)(=O)S/C=C/Cl)(C1)C2,2500,"3 C–C, C–S and S–S","C3H5O, C3H4, C2H2ClS and SO2"
OCNNN=NC12C3C4C5C3C1(C#C[SiH2]SBr)C5C42,2500,"3 C–C, C–N and N–N","C10H8BrSSi, CH5N2O and N2"
COOOc1c(BC(C)(C)C)c(PSCl)c(C(=O)OC=O)c([SiH2]NO)c1NNC(=O)OC,2500,"2 B–C, B–H and 2 O–O","C10H12BClN3O8PSSi, C4H9 and CH3O"
N#COC12C3C4C5C3C1(OC#N)C5(OC#N)C42,4000,"5 C–C, 2 C–H and 3 C–O",C10H4N2O2 and CHNO
ClBOc1ccc2ccc3c(OBCl)ccc4ccc1c2c43,none up to 4000,none,C16H10B2Cl2O2

* * *

| SMILES | first breaks at (K) | bonds broken | pieces |
| --- | --- | --- | --- |
| O=C(N/C=C/S)S(=O)(=O)C(=O)N/C=C/S | 2500 | 2 C–N and 2 C–S | 2 C2H4NS, SO2 (sulfur dioxide) and 2 CO (carbon monoxide) |
| BPOC([SiH2]c1ccccc1)C(=O)Cl | 2500 | C–Cl and C–O | C8H8OSi, BPH3O and Cl |
| C=Cc1ccc2c(c1)C1c3ccccc3C2(N=NPCCl)c2cc(SO)ccc21 | 1800 | C–N and N–P | C22H15OS, CH3ClP and N2 (nitrogen) |
| Pc1ccc(P)c2ccccc12 | 4000 | C~C and C–P | C10H8P and H2P |
| N#C/N=N/[SiH2]c1cc2ccc3c([SiH2]/N=N/C#N)cc([SiH2]/N=N/C#N)c4ccc(c1[SiH2]/N=N/C#N)c2c34 | 2500 | 2 C–N and 2 N–Si | C20H14N8Si4 and 2 N2 |
| CC(C)(C)/C=C/SSC(F)(F)C12CC3CC(CC(BBF)(C3)C1)C2 | 4000 | B–B, B–H, 6 C–C, C–H, C–S and S–S | C6H8F2S, C5H8B2F, C4H9, C2H2 and S |
| N#CNC(=O)OOOc1ccc2ccc3cc(C#N)cc4ccc1c2c34 | 1000 | O–O | C17H8NO and C2HN2O3 |
| C1CC1C12CC(NN(NC34CC(C5CC5)(C3)C4)NC34CC(C5CC5)(C3)C4)(C1)C2 | 3200 | 7 C–C, C–N and 2 N–N | C8H12N, C8H11, C6H9, C2H3N and HN2 |